Proton affinities (computed, isolated molecules, 298.15 K, machine-learned potential, ±0.5 kcal/mol)

O=C(O)C1C=CC=C1

ion formed: atom; proton affinity (kcal/mol)
OC(=[OH+])C1C=CC=C1: O; 196.0

CC(=O)NC(N)=O

CC(=[OH+])NC(N)=O: O; 207.4

CC(=O)Nc1cc(OC(C)=O)cc(C(=O)O)n1

CC(=O)Nc1cc(OC(C)=O)cc(C(=O)O)[nH+]1: N; 228.6
CC(=O)Oc1cc(NC(C)=[OH+])nc(C(=O)O)c1: O; 221.5
CC(=O)Nc1cc(OC(C)=O)cc(C(O)=[OH+])n1: O; 205.4
CC(=O)Nc1cc(OC(C)=[OH+])cc(C(=O)O)n1: O; 194.0

NC(=O)CC(=O)Cc1ccc(Cl)cc1

NC(=[OH+])CC(=O)Cc1ccc(Cl)cc1: O; 215.7